Reaction enthalpies from bond strengths, calculated (gas phase, 298.15 K, bond dissociation enthalpies in kJ/mol, ±2 kJ/mol):

CP(C)C#CCN + chlorine (ClCl) → hydrogen chloride (Cl) + CP(C#CCN)CCl; broken H-C in CP(C)C#CCN 412.7, Cl-Cl in chlorine (ClCl) 242.0; formed H-Cl in hydrogen chloride (Cl) 431.1, C-Cl in CP(C#CCN)CCl 334.1; ΔH 654.7 - 765.2 = -110.5 kJ/mol